## Enthalpies of homolysis of CC(C)(C)CC(=O)OCBr (computed, isolated molecules, 298.15 K, from a machine-learned potential, ±0.5 kcal/mol)

bond: radicals formed; enthalpy of homolysis (kcal/mol)
C-H: [CH2]C(C)(C)CC(=O)OCBr + hydrogen atom ([H]); 102.9
C-H: CC(C)(C)CC(=O)O[CH]Br + hydrogen atom ([H]); 99.7
C-H: CC(C)(C)[CH]C(=O)OCBr + hydrogen atom ([H]); 97.0
C-O: CC(C)(C)C[C]=O + [O]CBr; 96.4
C-C: [CH2]C(C)(C)C + O=[C]OCBr; 95.6
C-C: methyl radical ([CH3]) + C[C](C)CC(=O)OCBr; 88.4
C-O: CC(C)(C)CC([O])=O + [CH2]Br; 86.6
C-C: tert-butyl radical (C[C](C)C) + [CH2]C(=O)OCBr; 83.5
C-Br: [CH2]OC(=O)CC(C)(C)C + bromine atom ([Br]); 68.5